## Geometry (calculated, isolated molecules, Å, at the energy minimum)

45
C15H23ClNO4P
C 0.16 0.05 1.12
H -3.08 1.10 -1.39
C -2.86 0.03 -1.36
C -0.33 -0.97 -3.87
H 1.06 0.04 -1.51
H -2.73 -1.02 2.58
C -3.51 -0.44 2.08
O -2.98 1.64 1.09
H 3.21 1.60 3.61
H -3.47 -0.48 -4.12
H 2.81 2.53 2.16
H -3.81 -0.50 -1.32
N -2.52 -0.59 -3.80
H 4.30 -2.04 -0.08
C -2.83 0.43 1.05
H -2.06 -1.33 0.12
C -0.61 0.24 -0.18
H 4.51 2.00 0.43
H -4.12 1.24 2.73
H 1.53 2.00 3.25
H -0.64 1.31 -0.40
C 3.45 -1.63 0.46
O 1.42 0.63 0.93
H 2.66 -1.38 -0.26
C -0.70 -0.62 -2.53
O -0.50 0.58 2.25
H 5.11 0.66 -0.55
C 2.48 1.72 2.81
C 2.33 0.43 2.02
H 1.94 -0.35 2.68
H 0.65 -1.22 -4.24
H 0.26 -1.02 1.35
C -1.48 -0.94 -4.61
Cl -1.73 -1.26 -6.26
C -2.05 -0.39 -2.53
H -0.69 1.50 2.08
C -2.07 -0.25 -0.06
C 4.26 1.01 0.04
O -4.23 0.32 3.00
H -4.16 -1.14 1.55
P 3.99 -0.17 1.42
C 0.13 -0.49 -1.30
H 3.08 -2.40 1.13
H 0.42 -1.49 -0.95
H 3.38 1.09 -0.60
SMILES: C[C@@H](O[C@@H](O)[C@H]1Cc2cc(Cl)[nH]c2C[C@@H]1C(=O)CO)P(C)C

11
C5H2F3N
H 2.02 1.21 0.65
F 1.43 -1.96 -1.07
F -0.28 -2.48 0.14
C -0.41 0.82 0.79
F -0.56 -1.42 -1.71
C -1.21 1.76 0.03
C 0.36 -0.25 0.07
C 0.24 -1.54 -0.65
N -1.85 2.52 -0.57
C 1.07 0.72 0.52
H -0.79 0.63 1.79
SMILES: N#C[C@@H]1C=C1C(F)(F)F

32
C11H19NS
H -1.97 2.24 -1.80
H -0.34 -2.59 -0.30
H -0.30 1.17 1.75
H 0.10 3.33 -1.40
H 1.10 -0.96 -2.63
H -2.21 3.08 -0.28
H -2.18 1.07 0.99
C -2.11 0.93 -0.09
C 0.46 1.20 -1.14
C 0.65 -2.37 0.09
C 0.62 -2.22 1.62
H -1.40 -0.54 -1.30
H 2.69 -1.36 -1.94
C 1.17 -1.04 -0.41
C -1.67 2.26 -0.75
H 1.31 -3.19 -0.18
C 0.32 0.35 1.38
N -1.27 -0.25 -0.34
C 0.15 0.09 -0.12
C -0.15 2.52 -0.71
H 0.19 2.81 0.28
H -3.12 0.69 -0.43
H -0.08 0.91 -2.04
S 2.18 1.00 -1.70
C 1.78 -0.79 -1.79
H 0.15 -0.82 3.19
H 2.01 -0.80 0.24
H 0.13 -3.09 2.08
H -1.15 -1.07 2.04
H 1.65 -2.22 1.97
H 1.35 0.63 1.57
C -0.07 -0.94 2.13
SMILES: C1CC[C@@]23NCCC[C@H]2SC[C@@H]3C1

24
C11H11NS
C -0.36 -0.44 -2.91
H -1.95 0.17 2.66
C 0.33 1.35 3.62
H 1.21 1.19 5.71
N 1.78 -1.24 -3.70
C -0.76 -0.14 -0.53
H -0.52 -0.71 2.12
C 0.94 -0.92 -2.66
H 0.91 -0.70 0.71
C -1.18 -0.06 -1.87
C 1.37 -1.00 -1.33
C -0.25 1.43 2.29
C 0.54 -0.62 -0.29
H 2.37 -1.36 -1.12
H 2.55 -1.85 -3.48
C 0.80 1.26 4.73
H -0.87 2.32 2.20
H -2.18 0.31 -2.08
C -1.11 0.20 1.97
H 0.55 1.53 1.55
S -3.16 0.86 0.33
H -0.71 -0.37 -3.93
H 1.34 -1.47 -4.57
C -1.65 0.27 0.56
SMILES: C#CCCC(=S)c1ccc(N)cc1